## Torsional energies, computed (isolated molecules, the rest relaxed at each angle, atoms numbered as in the SMILES, hydrogens last, machine-learned potential, ±0.4 kJ/mol)

### CC(C)[C@@H]1CCN=N1

C1-C2-C4-C5 angle (degrees): relative energy (kJ/mol)
0: 27
15: 22
30: 15
45: 8
60: 3
75: 4
90: 10
105: 17
120: 19
135: 16
150: 9
165: 2
180: 0
195: 4
210: 12
225: 18
240: 19
255: 14
270: 8
285: 3
300: 2
315: 6
330: 16
345: 25

### O=C(c1ccc(Cl)cc1)C1CC1

O1-C2-C10-C11 angle (degrees): relative energy (kJ/mol)
0: 2
15: 1
30: 0
45: 0
60: 1
75: 4
90: 8
105: 13
120: 18
135: 21
150: 21
165: 23
180: 22
195: 23
210: 21
225: 21
240: 18
255: 13
270: 8
285: 4
300: 1
315: 0
330: 0
345: 1

### c1csc(C2=NCCO2)c1

S3-C4-C5-N6 angle (degrees): relative energy (kJ/mol)
0: 0
15: 1
30: 5
45: 11
60: 18
75: 24
90: 27
105: 24
120: 18
135: 11
150: 6
165: 3
180: 2
195: 3
210: 6
225: 11
240: 18
255: 24
270: 27
285: 24
300: 18
315: 11
330: 5
345: 1

### C=C(C)[C@H]1CC[C@@H](S)CC1

C1-C2-C4-C5 angle (degrees): relative energy (kJ/mol)
0: 1
15: 4
30: 10
45: 15
60: 15
75: 10
90: 6
105: 2
120: 0
135: 0
150: 3
165: 8
180: 13
195: 12
210: 8
225: 4
240: 4
255: 4
270: 4
285: 5
300: 6
315: 6
330: 3
345: 0

### CC(=O)NC1=CC1

C1-C2-N4-C5 angle (degrees): relative energy (kJ/mol)
0: 0
15: 1
30: 6
45: 14
60: 24
75: 36
90: 50
105: 50
120: 36
135: 23
150: 13
165: 8
180: 6
195: 8
210: 13
225: 23
240: 36
255: 50
270: 50
285: 36
300: 24
315: 14
330: 6
345: 1